## Computed enthalpies of homolysis (isolated molecules, 298.15 K, ±0.02 eV)

### c1ccc(CCCCC2CC2)cc1

bond,radicals formed,enthalpy of homolysis (eV)
C-C,phenyl radical ([c]1ccccc1) + [CH2]CCCC1CC1,4.456
C-C,benzyl radical ([CH2]c1ccccc1) + [CH2]CCC1CC1,3.349
C-C,[CH2]Cc1ccccc1 + [CH2]CC1CC1,3.884
C-C,[CH2]CCc1ccccc1 + [CH2]C1CC1,3.744
C-C,[CH2]CCCc1ccccc1 + [CH]1CC1,4.253
C-H,[c]1ccc(CCCCC2CC2)cc1 + hydrogen atom ([H]),4.892
C-H,[c]1cccc(CCCCC2CC2)c1 + hydrogen atom ([H]),4.872
C-H,[c]1ccccc1CCCCC1CC1 + hydrogen atom ([H]),4.867
C-H,[CH](CCCC1CC1)c1ccccc1 + hydrogen atom ([H]),3.798
C-H,[CH](CCC1CC1)Cc1ccccc1 + hydrogen atom ([H]),4.306
C-H,[CH](CCc1ccccc1)CC1CC1 + hydrogen atom ([H]),4.253
C-H,[CH](CCCc1ccccc1)C1CC1 + hydrogen atom ([H]),4.198
C-H,c1ccc(CCCC[C]2CC2)cc1 + hydrogen atom ([H]),4.602
C-H,[CH]1CC1CCCCc1ccccc1 + hydrogen atom ([H]),4.710

### CCN1CCC([N+](=O)[O-])CC1=O

bond,radicals formed,enthalpy of homolysis (eV)
C-C,methyl radical ([CH3]) + [CH2]N1CCC([N+](=O)[O-])CC1=O,3.651
C-N,ethyl radical ([CH2]C) + O=C1CC([N+](=O)[O-])CC[N]1,4.111
C-H,[CH2]CN1CCC([N+](=O)[O-])CC1=O + hydrogen atom ([H]),4.429
C-H,C[CH]N1CCC([N+](=O)[O-])CC1=O + hydrogen atom ([H]),4.116
C-H,CCN1[CH]CC([N+](=O)[O-])CC1=O + hydrogen atom ([H]),3.945
C-H,CCN1C[CH]C([N+](=O)[O-])CC1=O + hydrogen atom ([H]),4.353
C-H,CCN1CC[C]([N+](=O)[O-])CC1=O + hydrogen atom ([H]),4.068
C-H,CCN1CCC([N+](=O)[O-])[CH]C1=O + hydrogen atom ([H]),4.212
C-N,CCN1CC[CH]CC1=O + O=[N+][O-],2.667

### O=C(O)N(CO)C(F)F

bond,radicals formed,enthalpy of homolysis (eV)
C-O,O=[C]N(CO)C(F)F + hydroxyl radical ([OH]),4.749
C-N,O=[C]O + OC[N]C(F)F,4.352
C-N,O=C(O)[N]C(F)F + [CH2]O,4.274
C-O,[CH2]N(C(=O)O)C(F)F + hydroxyl radical ([OH]),4.079
C-N,O=C(O)[N]CO + F[CH]F,4.341
C-F,O=C(O)N([CH]F)CO + fluorine atom ([F]),5.213
O-H,[O]C(=O)N(CO)C(F)F + hydrogen atom ([H]),4.834
C-H,O=C(O)N([CH]O)C(F)F + hydrogen atom ([H]),4.177
O-H,[O]CN(C(=O)O)C(F)F + hydrogen atom ([H]),4.663
C-H,O=C(O)N(CO)[C](F)F + hydrogen atom ([H]),4.531

### CC(C)c1cc2cccc(O)c2[nH]1

bond,radicals formed,enthalpy of homolysis (eV)
C-C,methyl radical ([CH3]) + C[CH]c1cc2cccc(O)c2[nH]1,3.224
C-C,isopropyl radical (C[CH]C) + Oc1cccc2c[c][nH]c12,4.718
C-O,CC(C)c1cc2ccc[c]c2[nH]1 + hydroxyl radical ([OH]),4.846
C-H,[CH2]C(C)c1cc2cccc(O)c2[nH]1 + hydrogen atom ([H]),4.402
C-H,C[C](C)c1cc2cccc(O)c2[nH]1 + hydrogen atom ([H]),3.624
C-H,CC(C)c1[c]c2cccc(O)c2[nH]1 + hydrogen atom ([H]),5.194
C-H,CC(C)c1cc2[c]ccc(O)c2[nH]1 + hydrogen atom ([H]),4.937
C-H,CC(C)c1cc2c[c]cc(O)c2[nH]1 + hydrogen atom ([H]),4.896
C-H,CC(C)c1cc2cc[c]c(O)c2[nH]1 + hydrogen atom ([H]),4.933
O-H,CC(C)c1cc2cccc([O])c2[nH]1 + hydrogen atom ([H]),3.444
N-H,CC(C)C1=Cc2cccc(O)c2[N]1 + hydrogen atom ([H]),3.771

### CC(=O)NCNS(=O)(=O)c1cccc(Br)c1

bond,radicals formed,enthalpy of homolysis (eV)
C-C,methyl radical ([CH3]) + O=[C]NCNS(=O)(=O)c1cccc(Br)c1,3.970
C-N,acetyl radical (C[C]=O) + [NH]CNS(=O)(=O)c1cccc(Br)c1,4.377
C-N,CC([NH])=O + [CH2]NS(=O)(=O)c1cccc(Br)c1,4.181
C-N,[CH2]NC(C)=O + [NH]S(=O)(=O)c1cccc(Br)c1,3.852
N-S,CC(=O)NC[NH] + O=[S](=O)c1cccc(Br)c1,3.392
C-S,CC(=O)NCN[S](=O)=O + Brc1c[c]ccc1,3.711
C-Br,CC(=O)NCNS(=O)(=O)c1c[c]ccc1 + bromine atom ([Br]),3.546
C-H,[CH2]C(=O)NCNS(=O)(=O)c1cccc(Br)c1 + hydrogen atom ([H]),4.268
N-H,CC(=O)[N]CNS(=O)(=O)c1cccc(Br)c1 + hydrogen atom ([H]),4.726
C-H,CC(=O)N[CH]NS(=O)(=O)c1cccc(Br)c1 + hydrogen atom ([H]),4.277
N-H,CC(=O)NC[N]S(=O)(=O)c1cccc(Br)c1 + hydrogen atom ([H]),4.636
C-H,CC(=O)NCNS(=O)(=O)c1[c]ccc(Br)c1 + hydrogen atom ([H]),5.010
C-H,CC(=O)NCNS(=O)(=O)c1c[c]cc(Br)c1 + hydrogen atom ([H]),4.907
C-H,CC(=O)NCNS(=O)(=O)c1cc[c]c(Br)c1 + hydrogen atom ([H]),4.964
C-H,CC(=O)NCNS(=O)(=O)c1[c]c(Br)ccc1 + hydrogen atom ([H]),5.010

### CC(=O)NC1CCCCC1[N+](=O)[O-]

bond,radicals formed,enthalpy of homolysis (eV)
C-C,methyl radical ([CH3]) + O=[C]NC1CCCCC1[N+](=O)[O-],3.852
C-N,acetyl radical (C[C]=O) + [NH]C1CCCCC1[N+](=O)[O-],4.210
C-N,CC([NH])=O + O=[N+]([O-])C1[CH]CCCC1,4.189
C-H,[CH2]C(=O)NC1CCCCC1[N+](=O)[O-] + hydrogen atom ([H]),4.270
N-H,CC(=O)[N]C1CCCCC1[N+](=O)[O-] + hydrogen atom ([H]),4.634
C-H,CC(=O)N[C]1CCCCC1[N+](=O)[O-] + hydrogen atom ([H]),4.061
C-H,CC(=O)NC1[CH]CCCC1[N+](=O)[O-] + hydrogen atom ([H]),4.323
C-H,CC(=O)NC1C[CH]CCC1[N+](=O)[O-] + hydrogen atom ([H]),4.302
C-H,CC(=O)NC1CC[CH]CC1[N+](=O)[O-] + hydrogen atom ([H]),4.318
C-H,CC(=O)NC1CCC[CH]C1[N+](=O)[O-] + hydrogen atom ([H]),4.302
C-H,CC(=O)NC1CCCC[C]1[N+](=O)[O-] + hydrogen atom ([H]),4.188
C-N,CC(=O)NC1[CH]CCCC1 + O=[N+][O-],2.733